# Computed geometry (isolated molecules, Å, at the energy minimum)

## N[C@](O)(CCCl)c1ccncc1, C8H11ClN2O

23
N[C@](O)(CCCl)c1ccncc1 C8H11ClN2O
N -0.044 -2.287 0.537
C 0.533 -0.969 0.446
O 1.916 -1.095 0.144
C 0.329 -0.281 1.806
C 0.587 1.210 1.859
Cl 2.314 1.646 1.602
C -0.202 -0.201 -0.642
C 0.470 0.539 -1.606
C -0.271 1.262 -2.537
N -1.603 1.295 -2.568
C -2.240 0.573 -1.640
C -1.596 -0.181 -0.669
H 0.480 -2.822 1.219
H 0.068 -2.759 -0.352
H 2.373 -0.290 0.414
H -0.716 -0.425 2.084
H 0.946 -0.797 2.544
H 0.028 1.744 1.097
H 0.334 1.605 2.837
H 1.548 0.546 -1.646
H 0.236 1.843 -3.297
H -3.322 0.600 -1.678
H -2.166 -0.756 0.046

Rotational constants (GHz): 1.184, 0.604, 0.504

## N[C@](O)(CCF)[C@H]1CO1, C5H10FNO2

19
N[C@](O)(CCF)[C@H]1CO1 C5H10FNO2
N 0.274 1.807 1.088
C 0.255 0.514 0.439
O 1.082 -0.448 1.075
C 0.794 0.686 -0.975
C 0.903 -0.582 -1.783
F -0.363 -1.025 -2.165
C -1.186 0.048 0.467
C -1.543 -1.356 0.541
O -1.569 -0.532 1.724
H 1.232 2.109 1.212
H -0.146 1.739 2.007
H 0.634 -0.685 1.895
H 0.177 1.410 -1.506
H 1.796 1.114 -0.887
H 1.373 -1.379 -1.211
H 1.465 -0.405 -2.698
H -1.901 0.754 0.063
H -0.759 -2.100 0.527
H -2.517 -1.668 0.190

Rotational constants (GHz): 2.095, 1.501, 1.090

## N[C@](O)(CCF)CC(=O)O, C5H10FNO3

20
N[C@](O)(CCF)CC(=O)O C5H10FNO3
N 1.516 1.112 -0.857
C 0.444 0.161 -0.737
O 0.301 -0.536 -1.968
C -0.854 0.910 -0.430
C -0.826 1.717 0.848
F -2.047 2.364 0.994
C 0.838 -0.826 0.366
C -0.176 -1.911 0.593
O -0.963 -2.324 -0.226
O -0.109 -2.412 1.836
H 2.354 0.634 -1.164
H 1.283 1.779 -1.584
H -0.334 -1.250 -1.820
H -1.048 1.579 -1.270
H -1.677 0.198 -0.390
H -0.693 1.087 1.729
H -0.045 2.473 0.830
H 1.037 -0.313 1.303
H 1.764 -1.321 0.064
H -0.764 -3.121 1.884

Rotational constants (GHz): 1.504, 0.948, 0.731

## N[C@](O)(CCF)c1ccc(F)cc1, C9H11F2NO

24
N[C@](O)(CCF)c1ccc(F)cc1 C9H11F2NO
N -2.116 -0.711 -0.987
C -1.064 0.246 -0.749
O -1.643 1.530 -0.536
C -0.171 0.280 -1.997
C 1.068 1.130 -1.872
F 0.719 2.472 -1.656
C -0.270 -0.206 0.469
C 0.212 -1.516 0.531
C 0.973 -1.946 1.609
C 1.244 -1.047 2.626
F 1.980 -1.456 3.673
C 0.778 0.252 2.603
C 0.017 0.668 1.513
H -2.704 -0.367 -1.737
H -2.698 -0.776 -0.161
H -0.996 2.201 -0.777
H 0.150 -0.740 -2.215
H -0.774 0.627 -2.840
H 1.657 1.102 -2.785
H 1.682 0.826 -1.026
H -0.028 -2.207 -0.265
H 1.349 -2.956 1.673
H 1.004 0.918 3.422
H -0.368 1.675 1.483

Rotational constants (GHz): 1.383, 0.481, 0.439